**Vibrations (calculated, isolated molecules, harmonic)**

C#C[C@H](SC)[C@](C)(CC(N)=O)Cc1cnc(N)c2c(S)ncnc12, C16H19N5OS2

Harmonic vibrations (cm^-1): 19, 30, 35, 53, 61, 71, 80, 117, 125, 129, 149, 165, 175, 188, 197, 220, 222, 244, 249, 256, 274, 301, 307, 330, 336, 374, 376, 392, 415, 446, 455, 461, 470, 476, 498, 511, 520, 550, 565, 578, 604, 616, 642, 649, 654, 687, 732, 737, 740, 759, 798, 824, 828, 846, 868, 885, 904, 930, 940, 972, 976, 981, 990, 993, 997, 1015, 1045, 1071, 1108, 1142, 1147, 1178, 1183, 1224, 1239, 1247, 1252, 1288, 1297, 1322, 1340, 1344, 1355, 1355, 1370, 1384, 1399, 1422, 1434, 1470, 1472, 1475, 1478, 1493, 1499, 1506, 1523, 1576, 1617, 1623, 1629, 1655, 1754, 2163, 2705, 3027, 3036, 3042, 3048, 3071, 3100, 3122, 3125, 3131, 3133, 3147, 3175, 3185, 3458, 3555, 3556, 3671, 3712
Zero-point energy: 9.117 eV
Entropy at 298.15 K (vibrations below 60 cm^-1 counted as 60): 685.3 J/(mol K)
Rotational constants (GHz): 0.328, 0.149, 0.129

C#C[C@H](SC)[C@@](C)(CC(N)=O)Cc1cnc(N)c2c(S)ncnc12, C16H19N5OS2

Harmonic vibrations (cm^-1): 13, 20, 31, 46, 56, 71, 75, 95, 108, 128, 135, 161, 166, 181, 205, 219, 236, 246, 257, 261, 291, 302, 309, 312, 339, 356, 374, 376, 414, 428, 450, 459, 467, 491, 497, 502, 518, 533, 567, 574, 612, 627, 636, 640, 642, 646, 697, 732, 736, 739, 805, 826, 832, 844, 865, 877, 914, 928, 939, 948, 967, 978, 989, 993, 997, 1029, 1043, 1095, 1103, 1133, 1145, 1156, 1182, 1224, 1240, 1247, 1280, 1292, 1296, 1311, 1328, 1342, 1352, 1358, 1369, 1384, 1403, 1423, 1433, 1453, 1472, 1474, 1490, 1491, 1509, 1520, 1522, 1575, 1616, 1627, 1629, 1656, 1756, 2165, 2705, 3037, 3040, 3048, 3049, 3085, 3089, 3110, 3111, 3134, 3141, 3148, 3173, 3181, 3463, 3555, 3603, 3669, 3742
Zero-point energy: 9.105 eV
Entropy at 298.15 K (vibrations below 60 cm^-1 counted as 60): 692.1 J/(mol K)
Rotational constants (GHz): 0.370, 0.119, 0.109